Calculated reaction enthalpies from bond strengths (isolated molecules, 298.15 K, bond dissociation enthalpies in kJ/mol, ±2 kJ/mol)

NC1CCC1CC=NO + CCl (chloromethane) → C (methane) + NC1C(Cl)CC1CC=NO: ΔH -34.3 kJ/mol
  broken: H-C in NC1CCC1CC=NO 422.5, C-Cl in CCl (chloromethane) 349.7
  formed: H-C in C (methane) 438.0, C-Cl in NC1C(Cl)CC1CC=NO 368.5

C=CCC=CCC(C)C + F (hydrogen fluoride) → CC(C)F + C=CCC=CC: ΔH 30.7 kJ/mol
  broken: C-C in C=CCC=CCC(C)C 307.8, F-H in F (hydrogen fluoride) 570.3
  formed: C-F in CC(C)F 482.4, C-H in C=CCC=CC 365.0

COOCC(O)CCO + [H][H] (hydrogen) → OCCC(O)COO + C (methane): ΔH -74.5 kJ/mol
  broken: O-C in COOCC(O)CCO 284.3, H-H in [H][H] (hydrogen) 435.4
  formed: O-H in OCCC(O)COO 356.2, C-H in C (methane) 438.0

N#CCC(N)O + Br (hydrogen bromide) → NC(O)CBr + C#N (hydrogen cyanide): ΔH 42.5 kJ/mol
  broken: C-C in N#CCC(N)O 511.9, Br-H in Br (hydrogen bromide) 364.7
  formed: C-Br in NC(O)CBr 305.8, C-H in C#N (hydrogen cyanide) 528.3